Computed conformers (isolated molecules, atoms numbered as in the SMILES, hydrogens last, from a machine-learned potential, ±0.004 eV)

COC(=O)C[C@H](N=O)C1CC1

conformer: shape, energy above the lowest (eV)
1: C1-O2-C3-O4 0°; O2-C3-C5-C6 -139°; C3-C5-C6-N7 -166°; C5-C6-N7-O8 -5°; C5-C6-C9-C10 -88°, 0.000
2: C1-O2-C3-O4 2°; O2-C3-C5-C6 65°; C3-C5-C6-N7 175°; C5-C6-N7-O8 131°; C5-C6-C9-C10 -94°, 0.018
3: C1-O2-C3-O4 -2°; O2-C3-C5-C6 -30°; C3-C5-C6-N7 -60°; C5-C6-N7-O8 0°; C5-C6-C9-C10 -88°, 0.029
4: C1-O2-C3-O4 1°; O2-C3-C5-C6 150°; C3-C5-C6-N7 -67°; C5-C6-N7-O8 8°; C5-C6-C9-C10 157°, 0.036
5: C1-O2-C3-O4 -2°; O2-C3-C5-C6 -113°; C3-C5-C6-N7 53°; C5-C6-N7-O8 128°; C5-C6-C9-C10 -92°, 0.064

Cc1ccc(C(C)(C)CN)cc1[N+](=O)[O-]

1: C4-C5-C6-C7 179°; C5-C6-C9-N10 -59°; C6-C9-N10-H29 56°; C11-C12-N13-O14 151°, 0.000
2: C4-C5-C6-C7 -121°; C5-C6-C9-N10 -58°; C6-C9-N10-H29 58°; C11-C12-N13-O14 28°, 0.012
3: C4-C5-C6-C7 -125°; C5-C6-C9-N10 177°; C6-C9-N10-H29 -81°; C11-C12-N13-O14 28°, 0.042
4: C4-C5-C6-C7 179°; C5-C6-C9-N10 61°; C6-C9-N10-H29 -165°; C11-C12-N13-O14 -152°, 0.052
5: C4-C5-C6-C7 -120°; C5-C6-C9-N10 180°; C6-C9-N10-H29 61°; C11-C12-N13-O14 28°, 0.092

c1ncc(C[C@H]2O[C@@H]3OC[C@H]4CCCC[C@]43S2)nn1

1: C3-C4-C5-C6 69°; C4-C5-C6-O7 -64°, 0.000
2: C3-C4-C5-C6 -81°; C4-C5-C6-O7 66°, 0.004
3: C3-C4-C5-C6 -81°; C4-C5-C6-O7 65°, 0.039
4: C3-C4-C5-C6 71°; C4-C5-C6-O7 -63°, 0.061